Computed isomers (isolated molecules, 298.15 K):

C8H9F3O4 (±1 kJ/mol)

isomer	enthalpy above the lowest of these (kJ/mol)
C=C(CO/C=C\OC(F)(F)F)CC(=O)O	0.5
C=C(CO/C=C/OC(F)(F)F)CC(=O)O	0.0

C3H4BrFO3 (±1.5 kJ/mol)

isomer	enthalpy above the lowest of these (kJ/mol)
O=C(OCBr)[C@H](O)F	6.5
O=C(OCF)[C@H](O)Br	5.1
O=C(OCF)OCBr	0.0

C9H12N2O2 (±2 kJ/mol)

isomer	enthalpy above the lowest of these (kJ/mol)
CC(C)(C)c1ccc([N+](=O)[O-])nc1	253.0
CC(C)(C)c1ccc([N+](=O)[O-])cn1	242.8
COC(=O)c1ccc(N(C)C)cn1	38.4
CC(=O)Oc1ccc(N(C)C)cn1	24.4
CC(=O)Oc1ccc(N(C)C)nc1	14.8
COC(=O)c1ccc(N(C)C)nc1	0.0